**Reaction energies (calculated, gas phase, 298.15 K, ±0.8 kcal/mol)**

| reaction | type | ΔH (kcal/mol) | ΔG (kcal/mol) |
| --- | --- | --- | --- |
| C#CCC=Cc1cccc(OC(C)=O)c1 + O (water) -> C#CCCC(O)c1cccc(OC(C)=O)c1 | addition of water to the C=C bond | -9.2 | 2.6 |
| C#CCC=Cc1cccc(OC(C)=O)c1 + C (methane) -> C#CCC=Cc1cccc(OC=O)c1 + CC (ethane) | exchange of groups with methane | 10.2 | 9.9 |
| C#CCC=Cc1cccc(OC(C)=O)c1 + Br (hydrogen bromide) -> C#CCCC(Br)c1cccc(OC(C)=O)c1 | addition of hydrogen bromide to the C=C bond | -15.6 | -4.2 |
| C#CCC=Cc1cccc(OC(C)=O)c1 + C (methane) -> C#CCC (ethylacetylene) + C=Cc1cccc(OC(C)=O)c1 | exchange of groups with methane | 4.7 | 2.2 |
| C#CCC=Cc1cccc(OC(C)=O)c1 + Br (hydrogen bromide) -> C#CCC(Br)Cc1cccc(OC(C)=O)c1 | addition of hydrogen bromide to the C=C bond | -16.5 | -4.9 |
| C#CCC=Cc1cccc(OC(C)=O)c1 + O[N+](=O)[O-] (nitric acid) -> C#CCC=Cc1ccc([N+](=O)[O-])c(OC(C)=O)c1 + O (water) | nitration of the aromatic ring with nitric acid | -27.0 | -24.8 |
| C#CCC=Cc1cccc(OC(C)=O)c1 + ClCl (chlorine) -> C#CCC=Cc1cccc(OC(=O)CCl)c1 + Cl (hydrogen chloride) | chlorination of a saturated carbon | -22.3 | -21.2 |
| C#CCC=Cc1cccc(OC(C)=O)c1 + ClCl (chlorine) -> C#CCC=Cc1cccc(OC(C)=O)c1Cl + Cl (hydrogen chloride) | chlorination of the aromatic ring | -27.7 | -26.7 |
| NCC=Cc1cccc(CN)c1 + Cl (hydrogen chloride) -> NCc1cccc(CC(Cl)CN)c1 | addition of hydrogen chloride to the C=C bond | -14.7 | -3.1 |
| NCC=Cc1cccc(CN)c1 + Br (hydrogen bromide) -> NCc1cccc(CC(Br)CN)c1 | addition of hydrogen bromide to the C=C bond | -17.3 | -5.6 |
| NCC=Cc1cccc(CN)c1 + O (water) -> NCc1cccc(CC(O)CN)c1 | addition of water to the C=C bond | -11.2 | 0.9 |
| NCC=Cc1cccc(CN)c1 + O (water) -> NCCC(O)c1cccc(CN)c1 | addition of water to the C=C bond | -10.5 | 1.8 |
| NCC=Cc1cccc(CN)c1 + ClCl (chlorine) -> NCC=Cc1cccc(C(N)Cl)c1 + Cl (hydrogen chloride) | chlorination of a saturated carbon | -34.2 | -33.0 |
| NCC=Cc1cccc(CN)c1 + O[N+](=O)[O-] (nitric acid) -> NCC=Cc1cc(CN)cc([N+](=O)[O-])c1 + O (water) | nitration of the aromatic ring with nitric acid | -31.3 | -29.5 |
| NCC=Cc1cccc(CN)c1 + Br (hydrogen bromide) -> NCCC(Br)c1cccc(CN)c1 | addition of hydrogen bromide to the C=C bond | -15.4 | -4.1 |
| NCC=Cc1cccc(CN)c1 + O[N+](=O)[O-] (nitric acid) -> NCC=Cc1cc(CN)ccc1[N+](=O)[O-] + O (water) | nitration of the aromatic ring with nitric acid | -27.9 | -26.1 |
| COc1ccc2ccc(Br)cc2n1 + O[N+](=O)[O-] (nitric acid) -> COc1ccc2c([N+](=O)[O-])cc(Br)cc2n1 + O (water) | nitration of the aromatic ring with nitric acid | -25.7 | -24.3 |
| COc1ccc2ccc(Br)cc2n1 + Cl (hydrogen chloride) -> COc1ccc2ccc(Cl)cc2n1 + Br (hydrogen bromide) | exchange of bromine for chlorine | 1.1 | 1.1 |
| COc1ccc2ccc(Br)cc2n1 + ClCl (chlorine) -> ClCOc1ccc2ccc(Br)cc2n1 + Cl (hydrogen chloride) | chlorination of a saturated carbon | -28.9 | -28.2 |
| COc1ccc2ccc(Br)cc2n1 + ClCl (chlorine) -> COc1ccc2ccc(Br)c(Cl)c2n1 + Cl (hydrogen chloride) | chlorination of the aromatic ring | -26.0 | -25.3 |
| COc1ccc2ccc(Br)cc2n1 + ClCl (chlorine) -> COc1cc(Cl)c2ccc(Br)cc2n1 + Cl (hydrogen chloride) | chlorination of the aromatic ring | -28.9 | -28.4 |
| COc1ccc2ccc(Br)cc2n1 + O[N+](=O)[O-] (nitric acid) -> COc1cc([N+](=O)[O-])c2ccc(Br)cc2n1 + O (water) | nitration of the aromatic ring with nitric acid | -24.4 | -23.0 |